Enthalpies of homolysis (calculated, isolated molecules, 298.15 K, some bonds left out, from a machine-learned potential, ±0.02 eV):

FCC=Cc1ccccc1:

{"bond": "C-F", "radicals_formed": "[F] + [CH2]C=Cc1ccccc1", "enthalpy_of_homolysis_ev": 4.023}
{"bond": "C-C", "radicals_formed": "[CH2]F + [CH]=Cc1ccccc1", "enthalpy_of_homolysis_ev": 4.433}
{"bond": "C-C", "radicals_formed": "[CH]=CCF + [c]1ccccc1", "enthalpy_of_homolysis_ev": 5.071}
{"bond": "C-H", "radicals_formed": "F[CH]C=Cc1ccccc1 + [H]", "enthalpy_of_homolysis_ev": 3.463}
{"bond": "C-H", "radicals_formed": "FC[C]=Cc1ccccc1 + [H]", "enthalpy_of_homolysis_ev": 4.772}
{"bond": "C-H", "radicals_formed": "FCC=[C]c1ccccc1 + [H]", "enthalpy_of_homolysis_ev": 4.525}
{"bond": "C-H", "radicals_formed": "FCC=Cc1[c]cccc1 + [H]", "enthalpy_of_homolysis_ev": 4.866}
{"bond": "C-H", "radicals_formed": "FCC=Cc1c[c]ccc1 + [H]", "enthalpy_of_homolysis_ev": 4.887}
{"bond": "C-H", "radicals_formed": "FCC=Cc1cc[c]cc1 + [H]", "enthalpy_of_homolysis_ev": 4.902}

CCN=CCBr:

{"bond": "C-C", "radicals_formed": "[CH3] + [CH2]N=CCBr", "enthalpy_of_homolysis_ev": 3.374}
{"bond": "C-N", "radicals_formed": "[CH2]C + [N]=CCBr", "enthalpy_of_homolysis_ev": 3.338}
{"bond": "C-C", "radicals_formed": "[CH]=NCC + [CH2]Br", "enthalpy_of_homolysis_ev": 3.865}
{"bond": "C-Br", "radicals_formed": "[CH2]C=NCC + [Br]", "enthalpy_of_homolysis_ev": 2.561}
{"bond": "C-H", "radicals_formed": "[CH2]CN=CCBr + [H]", "enthalpy_of_homolysis_ev": 4.438}
{"bond": "C-H", "radicals_formed": "C[CH]N=CCBr + [H]", "enthalpy_of_homolysis_ev": 3.654}
{"bond": "C-H", "radicals_formed": "CCN=[C]CBr + [H]", "enthalpy_of_homolysis_ev": 4.290}
{"bond": "C-H", "radicals_formed": "CCN=C[CH]Br + [H]", "enthalpy_of_homolysis_ev": 3.852}

NCc1cnccc1Cl:

{"bond": "C-N", "radicals_formed": "[NH2] + [CH2]c1cnccc1Cl", "enthalpy_of_homolysis_ev": 3.197}
{"bond": "C-C", "radicals_formed": "[CH2]N + Clc1[c]cncc1", "enthalpy_of_homolysis_ev": 4.269}
{"bond": "C-Cl", "radicals_formed": "NCc1[c]ccnc1 + [Cl]", "enthalpy_of_homolysis_ev": 4.196}
{"bond": "N-H", "radicals_formed": "[NH]Cc1cnccc1Cl + [H]", "enthalpy_of_homolysis_ev": 4.360}
{"bond": "C-H", "radicals_formed": "N[CH]c1cnccc1Cl + [H]", "enthalpy_of_homolysis_ev": 3.487}
{"bond": "C-H", "radicals_formed": "NCc1[c]nccc1Cl + [H]", "enthalpy_of_homolysis_ev": 4.653}
{"bond": "C-H", "radicals_formed": "NCc1cn[c]cc1Cl + [H]", "enthalpy_of_homolysis_ev": 4.674}
{"bond": "C-H", "radicals_formed": "NCc1cnc[c]c1Cl + [H]", "enthalpy_of_homolysis_ev": 4.973}

O=C(COS(=O)(=O)O)CC(F)(F)F:

{"bond": "C-C", "radicals_formed": "O=[C]CC(F)(F)F + [CH2]OS(=O)(=O)O", "enthalpy_of_homolysis_ev": 3.738}
{"bond": "C-O", "radicals_formed": "[CH2]C(=O)CC(F)(F)F + [O]S(=O)(=O)O", "enthalpy_of_homolysis_ev": 3.629}
{"bond": "O-S", "radicals_formed": "[O]CC(=O)CC(F)(F)F + O=[S](=O)O", "enthalpy_of_homolysis_ev": 3.741}
{"bond": "O-S", "radicals_formed": "O=C(CO[S](=O)=O)CC(F)(F)F + [OH]", "enthalpy_of_homolysis_ev": 4.144}
{"bond": "C-C", "radicals_formed": "O=[C]COS(=O)(=O)O + [CH2]C(F)(F)F", "enthalpy_of_homolysis_ev": 3.733}
{"bond": "C-C", "radicals_formed": "[CH2]C(=O)COS(=O)(=O)O + F[C](F)F", "enthalpy_of_homolysis_ev": 3.908}
{"bond": "C-F", "radicals_formed": "O=C(COS(=O)(=O)O)C[C](F)F + [F]", "enthalpy_of_homolysis_ev": 5.473}
{"bond": "C-H", "radicals_formed": "O=C([CH]OS(=O)(=O)O)CC(F)(F)F + [H]", "enthalpy_of_homolysis_ev": 3.912}
{"bond": "O-H", "radicals_formed": "[O]S(=O)(=O)OCC(=O)CC(F)(F)F + [H]", "enthalpy_of_homolysis_ev": 4.939}
{"bond": "C-H", "radicals_formed": "O=C([CH]C(F)(F)F)COS(=O)(=O)O + [H]", "enthalpy_of_homolysis_ev": 4.277}

C#CCC=N:

{"bond": "C-C", "radicals_formed": "[C]#C + [CH2]C=N", "enthalpy_of_homolysis_ev": 4.957}
{"bond": "C-C", "radicals_formed": "C#C[CH2] + [CH]=N", "enthalpy_of_homolysis_ev": 3.373}
{"bond": "C-H", "radicals_formed": "[C]#CCC=N + [H]", "enthalpy_of_homolysis_ev": 5.793}
{"bond": "C-H", "radicals_formed": "C#C[CH]C=N + [H]", "enthalpy_of_homolysis_ev": 3.590}
{"bond": "C-H", "radicals_formed": "C#CC[C]=N + [H]", "enthalpy_of_homolysis_ev": 4.251}
{"bond": "N-H", "radicals_formed": "C#CCC=[N] + [H]", "enthalpy_of_homolysis_ev": 3.960}

C=Cc1cnccc1C(=O)OC:

{"bond": "C-C", "radicals_formed": "[CH]=C + COC(=O)c1[c]cncc1", "enthalpy_of_homolysis_ev": 4.974}
{"bond": "C-C", "radicals_formed": "C=Cc1[c]ccnc1 + CO[C]=O", "enthalpy_of_homolysis_ev": 4.449}
{"bond": "C-O", "radicals_formed": "C=Cc1cnccc1C([O])=O + [CH3]", "enthalpy_of_homolysis_ev": 3.795}
{"bond": "C-H", "radicals_formed": "[CH]=Cc1cnccc1C(=O)OC + [H]", "enthalpy_of_homolysis_ev": 4.813}
{"bond": "C-H", "radicals_formed": "C=[C]c1cnccc1C(=O)OC + [H]", "enthalpy_of_homolysis_ev": 4.400}
{"bond": "C-H", "radicals_formed": "C=Cc1[c]nccc1C(=O)OC + [H]", "enthalpy_of_homolysis_ev": 4.617}
{"bond": "C-H", "radicals_formed": "C=Cc1cn[c]cc1C(=O)OC + [H]", "enthalpy_of_homolysis_ev": 4.691}
{"bond": "C-H", "radicals_formed": "C=Cc1cnc[c]c1C(=O)OC + [H]", "enthalpy_of_homolysis_ev": 4.934}